Computed effects of one substituent (isolated molecules, 298.15 K, ±3 kJ/mol):

Bond dissociation enthalpy:

substituent,molecule,product,bond dissociation enthalpy (kJ/mol)
amino,NCc1cccc([N+](=O)[O-])c1,NCc1cc[c]c([N+](=O)[O-])c1 + [H],484.0
aminomethyl,NCCc1cccc([N+](=O)[O-])c1,NCCc1cc[c]c([N+](=O)[O-])c1 + [H],484.2
hydroxy,O=[N+]([O-])c1cccc(CO)c1,O=[N+]([O-])c1[c]ccc(CO)c1 + [H],484.5
hydroxymethyl,O=[N+]([O-])c1cccc(CCO)c1,O=[N+]([O-])c1[c]ccc(CCO)c1 + [H],484.7
phenoxy,O=[N+]([O-])c1cccc(COc2ccccc2)c1,O=[N+]([O-])c1[c]ccc(COc2ccccc2)c1 + [H],484.7

Condensation of the acid with methylamine with CN:

substituent,molecule,product,reaction enthalpy (kJ/mol)
phenyl,O=C(O)CCc1ccccc1,CNC(=O)CCc1ccccc1 + O,-30.2
chloro,O=C(O)CCCl,CNC(=O)CCCl + O,-29.6
difluoromethyl,O=C(O)CCC(F)F,CNC(=O)CCC(F)F + O,-29.6
carboxy,O=C(O)CCC(=O)O,CNC(=O)CCC(=O)O + O,-28.7
dimethylphosphino,CP(C)CCC(=O)O,CNC(=O)CCP(C)C + O,-25.0

Exchange of bromine for chlorine with Cl:

substituent,molecule,product,reaction enthalpy (kJ/mol)
4-(trifluoromethyl)phenyl,FC(F)(F)c1ccc(CC(Br)c2cccs2)cc1,FC(F)(F)c1ccc(CC(Cl)c2cccs2)cc1 + Br,9.4
H,CC(Br)c1cccs1,CC(Cl)c1cccs1 + Br,9.9
formyl,O=CCC(Br)c1cccs1,O=CCC(Cl)c1cccs1 + Br,10.0
isopropenyl,C=C(C)CC(Br)c1cccs1,C=C(C)CC(Cl)c1cccs1 + Br,10.0
phenoxy,BrC(COc1ccccc1)c1cccs1,ClC(COc1ccccc1)c1cccs1 + Br,10.3